**Calculated conformers (isolated molecules, atoms numbered as in the SMILES, hydrogens last, ±0.1 kcal/mol)**

C=C[C@H](CC(=O)O)O/C=C/P(C)C:

| conformer | shape | ΔE (kcal/mol) |
| --- | --- | --- |
| 1 | C1-C2-C3-C4 112°; C2-C3-C4-C5 169°; C3-C4-C5-O6 -32°; C4-C5-O7-H20 178°; C2-C3-O8-C9 -83° | 0.00 |
| 2 | C1-C2-C3-C4 -110°; C2-C3-C4-C5 172°; C3-C4-C5-O6 -29°; C4-C5-O7-H20 177°; C2-C3-O8-C9 -79° | 0.18 |
| 3 | C1-C2-C3-C4 -111°; C2-C3-C4-C5 72°; C3-C4-C5-O6 27°; C4-C5-O7-H20 -178°; C2-C3-O8-C9 -68° | 1.14 |
| 4 | C1-C2-C3-C4 -118°; C2-C3-C4-C5 61°; C3-C4-C5-O6 -126°; C4-C5-O7-H20 -180°; C2-C3-O8-C9 -72° | 1.74 |

C=C[C@H](CC(=O)O)O/C=C/c1ccncc1:

| conformer | shape | ΔE (kcal/mol) |
| --- | --- | --- |
| 1 | C1-C2-C3-C4 -99°; C2-C3-C4-C5 74°; C3-C4-C5-O6 25°; C4-C5-O7-H23 -177°; C2-C3-O8-C9 -74° | 0.00 |
| 2 | C1-C2-C3-C4 -120°; C2-C3-C4-C5 172°; C3-C4-C5-O6 -30°; C4-C5-O7-H23 178°; C2-C3-O8-C9 -77° | 0.36 |
| 3 | C1-C2-C3-C4 118°; C2-C3-C4-C5 72°; C3-C4-C5-O6 16°; C4-C5-O7-H23 -178°; C2-C3-O8-C9 -161° | 0.60 |
| 4 | C1-C2-C3-C4 -107°; C2-C3-C4-C5 62°; C3-C4-C5-O6 -128°; C4-C5-O7-H23 179°; C2-C3-O8-C9 -73° | 0.89 |
| 5 | C1-C2-C3-C4 -112°; C2-C3-C4-C5 167°; C3-C4-C5-O6 -31°; C4-C5-O7-H23 178°; C2-C3-O8-C9 -155° | 1.12 |

C=C[C@H](CC(=O)O)O/C=C\c1ccncc1:

| conformer | shape | ΔE (kcal/mol) |
| --- | --- | --- |
| 1 | C1-C2-C3-C4 113°; C2-C3-C4-C5 171°; C3-C4-C5-O6 -32°; C4-C5-O7-H23 178°; C2-C3-O8-C9 -83° | 0.00 |
| 2 | C1-C2-C3-C4 -118°; C2-C3-C4-C5 175°; C3-C4-C5-O6 -40°; C4-C5-O7-H23 179°; C2-C3-O8-C9 -73° | 0.38 |
| 3 | C1-C2-C3-C4 -120°; C2-C3-C4-C5 177°; C3-C4-C5-O6 -47°; C4-C5-O7-H23 180°; C2-C3-O8-C9 -74° | 0.38 |
| 4 | C1-C2-C3-C4 -116°; C2-C3-C4-C5 -63°; C3-C4-C5-O6 12°; C4-C5-O7-H23 -179°; C2-C3-O8-C9 -70° | 1.65 |
| 5 | C1-C2-C3-C4 -118°; C2-C3-C4-C5 -74°; C3-C4-C5-O6 -109°; C4-C5-O7-H23 -179°; C2-C3-O8-C9 -67° | 2.01 |

C=C[C@H](CC(C)=O)O/C=C\C(=C)C:

| conformer | shape | ΔE (kcal/mol) |
| --- | --- | --- |
| 1 | C1-C2-C3-C4 -118°; C2-C3-C4-C5 176°; C3-C4-C5-C6 128°; C2-C3-O8-C9 -70°; C3-O8-C9-C10 -179° | 0.00 |
| 2 | C1-C2-C3-C4 -119°; C2-C3-C4-C5 178°; C3-C4-C5-C6 119°; C2-C3-O8-C9 -74°; C3-O8-C9-C10 168° | 0.08 |
| 3 | C1-C2-C3-C4 -119°; C2-C3-C4-C5 -174°; C3-C4-C5-C6 -44°; C2-C3-O8-C9 -73°; C3-O8-C9-C10 -167° | 0.54 |
| 4 | C1-C2-C3-C4 117°; C2-C3-C4-C5 69°; C3-C4-C5-C6 -168°; C2-C3-O8-C9 -160°; C3-O8-C9-C10 -160° | 0.66 |
| 5 | C1-C2-C3-C4 -111°; C2-C3-C4-C5 170°; C3-C4-C5-C6 128°; C2-C3-O8-C9 -158°; C3-O8-C9-C10 -149° | 1.01 |